# Enthalpies of homolysis, calculated (gas phase, 298.15 K, some bonds left out, from a machine-learned potential, ±0.5 kcal/mol)

## CCc1ccc(ON=O)o1

bond,radicals formed,enthalpy of homolysis (kcal/mol)
N-O,CCc1ccc([O])o1 + [N]=O,-2.0
C-C,methyl radical ([CH3]) + [CH2]c1ccc(ON=O)o1,73.8
C-O,CCc1cc[c]o1 + [O]N=O,79.7
C-H,[CH2]Cc1ccc(ON=O)o1 + hydrogen atom ([H]),102.6
C-C,ethyl radical ([CH2]C) + O=NOc1cc[c]o1,112.0
C-H,CCc1[c]cc(ON=O)o1 + hydrogen atom ([H]),119.8
C-H,CCc1c[c]c(ON=O)o1 + hydrogen atom ([H]),120.8

## NCCC(=O)OCBr

bond,radicals formed,enthalpy of homolysis (kcal/mol)
C-Br,[CH2]OC(=O)CCN + bromine atom ([Br]),68.2
C-C,[CH2]N + [CH2]C(=O)OCBr,80.3
C-N,amino radical ([NH2]) + [CH2]CC(=O)OCBr,87.1
C-O,NCCC([O])=O + [CH2]Br,87.5
C-H,N[CH]CC(=O)OCBr + hydrogen atom ([H]),92.5
C-H,NC[CH]C(=O)OCBr + hydrogen atom ([H]),95.8
C-C,[CH2]CN + O=[C]OCBr,96.7
C-O,NCC[C]=O + [O]CBr,97.2
C-H,NCCC(=O)O[CH]Br + hydrogen atom ([H]),99.6
N-H,[NH]CCC(=O)OCBr + hydrogen atom ([H]),101.0

## CP(C)(=O)C1CCCCC1

bond,radicals formed,enthalpy of homolysis (kcal/mol)
C-P,C[P](C)=O + [CH]1CCCCC1,83.5
C-P,methyl radical ([CH3]) + C[P](=O)C1CCCCC1,86.0
C-H,CP(C)(=O)[C]1CCCCC1 + hydrogen atom ([H]),95.2
C-H,CP(C)(=O)C1C[CH]CCC1 + hydrogen atom ([H]),99.0
C-H,CP(C)(=O)C1[CH]CCCC1 + hydrogen atom ([H]),99.1
C-H,CP(C)(=O)C1CC[CH]CC1 + hydrogen atom ([H]),99.3
C-H,[CH2]P(C)(=O)C1CCCCC1 + hydrogen atom ([H]),102.8

## NCC1CN1OC(F)(F)F

bond,radicals formed,enthalpy of homolysis (kcal/mol)
N-O,NCC1C[N]1 + [O]C(F)(F)F,63.7
C-O,NCC1CN1[O] + F[C](F)F,84.1
C-N,amino radical ([NH2]) + [CH2]C1CN1OC(F)(F)F,84.5
C-H,N[CH]C1CN1OC(F)(F)F + hydrogen atom ([H]),90.0
C-C,[CH2]N + FC(F)(F)ON1[CH]C1,91.1
N-H,[NH]CC1CN1OC(F)(F)F + hydrogen atom ([H]),101.6
C-H,NC[C]1CN1OC(F)(F)F + hydrogen atom ([H]),104.3
C-H,NCC1[CH]N1OC(F)(F)F + hydrogen atom ([H]),105.4
C-F,NCC1CN1O[C](F)F + fluorine atom ([F]),128.4